## Isomers, computed (gas phase, 298.15 K, from a machine-learned potential, ±0.4 kcal/mol)

### C8H13N

isomer: ΔH relative to the lowest isomer listed (kcal/mol)
- C[C@@H]1CC[C@H](C#N)CC1: 0.0
- C[C@H]1CCC[C@H](C#N)C1: 0.0
- CC[C@H]1CCC[C@@H]1C#N: 6.0
- CC[C@H]1CC[C@H](C#N)C1: 6.7
- CC(C)(C)[C@H]1C[C@@H]1C#N: 23.7
- CC(C)[C@H]1C[C@@H]1CC#N: 25.1
- C#C[C@H]1CCC[C@@H](N)C1: 39.0
- C#C[C@H]1CCC[C@H]1CN: 46.0

### C4H8N2O3

- CCNC(=O)NC(=O)O: 0.0
- CC(=O)NC(=O)NCO: 11.6
- CNC(=O)NCC(=O)O: 14.8
- COCNC(=O)NC=O: 29.6
- CC(=O)NNCC(=O)O: 40.3
- O=C(NCO)N[C@H]1CO1: 54.9